Calculated dissociation curves (isolated molecules, molecules kept rigid in the shapes that they have in contact, zero with the same shapes far apart, from a machine-learned potential, ±0.004 eV):

**F[C@@H]1CO1 and CC(C)=O (acetone), O···C**

{"distance_angstrom": 2.51, "energy_ev": -0.124}
{"distance_angstrom": 2.71, "energy_ev": -0.241}
{"distance_angstrom": 2.91, "energy_ev": -0.267}
{"distance_angstrom": 3.11, "energy_ev": -0.252}
{"distance_angstrom": 3.31, "energy_ev": -0.223}
{"distance_angstrom": 3.61, "energy_ev": -0.174}
{"distance_angstrom": 3.91, "energy_ev": -0.133}
{"distance_angstrom": 4.41, "energy_ev": -0.085}
{"distance_angstrom": 4.91, "energy_ev": -0.056}
{"distance_angstrom": 5.91, "energy_ev": -0.027}
{"distance_angstrom": 6.91, "energy_ev": -0.016}
{"distance_angstrom": 8.91, "energy_ev": -0.007}

**FC1=CC1 and NC=O (formamide), C···O**

{"distance_angstrom": 2.83, "energy_ev": -0.067}
{"distance_angstrom": 3.03, "energy_ev": -0.165}
{"distance_angstrom": 3.23, "energy_ev": -0.187}
{"distance_angstrom": 3.43, "energy_ev": -0.175}
{"distance_angstrom": 3.63, "energy_ev": -0.150}
{"distance_angstrom": 3.93, "energy_ev": -0.111}
{"distance_angstrom": 4.23, "energy_ev": -0.079}
{"distance_angstrom": 4.73, "energy_ev": -0.044}
{"distance_angstrom": 5.23, "energy_ev": -0.024}
{"distance_angstrom": 6.23, "energy_ev": -0.008}
{"distance_angstrom": 7.23, "energy_ev": -0.004}
{"distance_angstrom": 9.23, "energy_ev": -0.001}

**CCC(=S)CBr and c1ccsc1 (thiophene), Br···C**

{"distance_angstrom": 3.42, "energy_ev": -0.088}
{"distance_angstrom": 3.62, "energy_ev": -0.165}
{"distance_angstrom": 3.82, "energy_ev": -0.183}
{"distance_angstrom": 4.02, "energy_ev": -0.173}
{"distance_angstrom": 4.22, "energy_ev": -0.152}
{"distance_angstrom": 4.52, "energy_ev": -0.118}
{"distance_angstrom": 4.82, "energy_ev": -0.088}
{"distance_angstrom": 5.32, "energy_ev": -0.054}
{"distance_angstrom": 5.82, "energy_ev": -0.034}
{"distance_angstrom": 6.82, "energy_ev": -0.014}
{"distance_angstrom": 7.82, "energy_ev": -0.007}
{"distance_angstrom": 9.82, "energy_ev": -0.002}

**O[C@@H]([SiH3])/C=C/Br and O (water), H···O**

{"distance_angstrom": 1.54, "energy_ev": -0.130}
{"distance_angstrom": 1.74, "energy_ev": -0.286}
{"distance_angstrom": 1.94, "energy_ev": -0.320}
{"distance_angstrom": 2.14, "energy_ev": -0.302}
{"distance_angstrom": 2.34, "energy_ev": -0.266}
{"distance_angstrom": 2.64, "energy_ev": -0.209}
{"distance_angstrom": 2.94, "energy_ev": -0.160}
{"distance_angstrom": 3.44, "energy_ev": -0.104}
{"distance_angstrom": 3.94, "energy_ev": -0.069}
{"distance_angstrom": 4.94, "energy_ev": -0.033}
{"distance_angstrom": 5.94, "energy_ev": -0.017}
{"distance_angstrom": 7.94, "energy_ev": -0.006}

**NCCCC=O and CC(N)=O (acetamide), N···H**

{"distance_angstrom": 1.62, "energy_ev": -0.197}
{"distance_angstrom": 1.82, "energy_ev": -0.374}
{"distance_angstrom": 2.02, "energy_ev": -0.415}
{"distance_angstrom": 2.22, "energy_ev": -0.392}
{"distance_angstrom": 2.42, "energy_ev": -0.345}
{"distance_angstrom": 2.72, "energy_ev": -0.266}
{"distance_angstrom": 3.02, "energy_ev": -0.199}
{"distance_angstrom": 3.52, "energy_ev": -0.121}
{"distance_angstrom": 4.02, "energy_ev": -0.075}
{"distance_angstrom": 5.02, "energy_ev": -0.033}
{"distance_angstrom": 6.02, "energy_ev": -0.017}
{"distance_angstrom": 8.02, "energy_ev": -0.008}

**CO[C@@H]1C=CC1 and c1ccoc1 (furan), O···C**

{"distance_angstrom": 2.85, "energy_ev": -0.079}
{"distance_angstrom": 3.05, "energy_ev": -0.148}
{"distance_angstrom": 3.25, "energy_ev": -0.163}
{"distance_angstrom": 3.45, "energy_ev": -0.153}
{"distance_angstrom": 3.65, "energy_ev": -0.135}
{"distance_angstrom": 3.95, "energy_ev": -0.104}
{"distance_angstrom": 4.25, "energy_ev": -0.078}
{"distance_angstrom": 4.75, "energy_ev": -0.047}
{"distance_angstrom": 5.25, "energy_ev": -0.029}
{"distance_angstrom": 6.25, "energy_ev": -0.011}
{"distance_angstrom": 7.25, "energy_ev": -0.006}
{"distance_angstrom": 9.25, "energy_ev": -0.002}